Bonds broken and formed, computed (isolated molecules, 298.15 K, bond dissociation enthalpies in kJ/mol, machine-learned potential, ±2 kJ/mol)

C=C(C)C(N)Cc1cccs1 + CCl (chloromethane) -> CC(N)Cc1cccs1 + C=C(C)Cl: ΔH -10 kJ/mol
  broken: C-C in C=C(C)C(N)Cc1cccs1 383, C-Cl in CCl (chloromethane) 350
  formed: C-C in CC(N)Cc1cccs1 350, C-Cl in C=C(C)Cl 393

C=C(C)CC(N)c1cccs1 + ClCl (chlorine) -> C=C(C)CC(N)Cl + Clc1cccs1 (2-chlorothiophene): ΔH -85 kJ/mol
  broken: C-C in C=C(C)CC(N)c1cccs1 423, Cl-Cl in ClCl (chlorine) 242
  formed: C-Cl in C=C(C)CC(N)Cl 341, C-Cl in Clc1cccs1 (2-chlorothiophene) 409

C=CCC(N)C(F)F + F (hydrogen fluoride) -> C=CCC(N)C(F)(F)F + [H][H] (hydrogen): ΔH 30 kJ/mol
  broken: C-H in C=CCC(N)C(F)F 429, F-H in F (hydrogen fluoride) 570
  formed: C-F in C=CCC(N)C(F)(F)F 534, H-H in [H][H] (hydrogen) 435